Calculated positions (Å) and forces (meV/Å, ±9), a distorted molecule. Atoms in the order of the SMILES, hydrogens last

C=C[C@H](CO)OC/C=C\C(C)C

Energy above the relaxed shape: 1854 meV

{"atoms": ["C", "C", "C", "C", "O", "O", "C", "C", "C", "C", "C", "C", "H", "H", "H", "H", "H", "H", "H", "H", "H", "H", "H", "H", "H", "H", "H", "H", "H", "H"],
 "positions": [[1.665, -3.156, -1.483], [1.707, -2.663, -0.323], [1.521, -1.229, -0.047], [2.711, -0.602, 0.659], [2.466, 0.684, 1.018], [0.386, -1.046, 0.879], [-0.81, -1.381, 0.331], [-1.18, -0.503, -0.81], [-1.529, 0.749, -0.839], [-1.438, 1.669, 0.368], [-0.479, 2.739, 0.1], [-2.881, 2.283, 0.6], [1.841, -4.168, -1.703], [1.529, -2.501, -2.387], [1.923, -3.345, 0.47], [1.295, -0.721, -0.984], [3.59, -0.591, -0.041], [2.921, -1.139, 1.59], [1.617, 0.727, 1.364], [-0.911, -2.36, 0.199], [-1.595, -1.195, 1.216], [-1.288, -0.99, -1.847], [-1.784, 1.192, -1.653], [-1.154, 1.109, 1.244], [0.547, 2.41, -0.04], [-0.655, 3.357, -0.717], [-0.419, 3.382, 0.992], [-2.836, 2.974, 1.536], [-3.133, 2.848, -0.243], [-3.579, 1.506, 0.808]],
 "forces": [[-258.0, 82.0, -5734.0], [336.0, 1194.0, 3646.0], [-695.0, 52.0, 1053.0], [686.0, -1251.0, -609.0], [1848.0, 2251.0, -805.0], [3184.0, 439.0, 330.0], [-3149.0, 4484.0, 2813.0], [-680.0, -3029.0, -3306.0], [1727.0, -433.0, 6496.0], [-2677.0, -704.0, -801.0], [2154.0, 799.0, 2093.0], [2421.0, 302.0, 2853.0], [146.0, -1187.0, -104.0], [-58.0, -680.0, 949.0], [-17.0, -14.0, 860.0], [22.0, 279.0, 16.0], [-714.0, -285.0, 773.0], [264.0, -667.0, -398.0], [-2360.0, 106.0, 1012.0], [-191.0, -4182.0, -1369.0], [1442.0, -140.0, -1701.0], [340.0, 289.0, 1622.0], [-1612.0, 2590.0, -5280.0], [142.0, -224.0, 289.0], [133.0, -493.0, -22.0], [-894.0, 988.0, -1545.0], [-85.0, 103.0, -259.0], [-156.0, -1032.0, -1642.0], [-653.0, 854.0, -1205.0], [-643.0, -488.0, -26.0]]}